## Computed effects of one substituent (gas phase, 298.15 K, ±0.5 kcal/mol)

### Bond dissociation enthalpy

substituent: molecule, product, bond dissociation enthalpy (kcal/mol)
- trifluoromethyl: C#CC(N)C(=O)NCC(F)(F)F, C#C[CH]N + O=[C]NCC(F)(F)F, 70.6
- methoxy: C#CC(N)C(=O)NCOC, C#C[CH]N + COCN[C]=O, 69.1
- vinyl: C#CC(N)C(=O)NCC=C, C#C[CH]N + C=CCN[C]=O, 69.3
- tert-butyl: C#CC(N)C(=O)NCC(C)(C)C, C#C[CH]N + CC(C)(C)CN[C]=O, 69.5
- ethynyl: C#CCNC(=O)C(N)C#C, C#CCN[C]=O + C#C[CH]N, 69.5
- benzyl: C#CC(N)C(=O)NCCc1ccccc1, C#C[CH]N + O=[C]NCCc1ccccc1, 70.2
- allyl: C#CC(N)C(=O)NCCC=C, C#C[CH]N + C=CCCN[C]=O, 69.0
- mercapto: C#CC(N)C(=O)NCS, C#C[CH]N + O=[C]NCS, 70.3
- aminomethyl: C#CC(N)C(=O)NCCN, C#C[CH]N + NCCN[C]=O, 68.4
- acetoxy: C#CC(N)C(=O)NCOC(C)=O, C#C[CH]N + CC(=O)OCN[C]=O, 69.5
- bromo: C#CC(N)C(=O)NCBr, C#C[CH]N + O=[C]NCBr, 70.7
- hydroxymethyl: C#CC(N)C(=O)NCCO, C#C[CH]N + O=[C]NCCO, 70.1
- carbamoyl: C#CC(N)C(=O)NCC(N)=O, C#C[CH]N + NC(=O)CN[C]=O, 70.6
- methoxymethyl: C#CC(N)C(=O)NCCOC, C#C[CH]N + COCCN[C]=O, 69.5
- methylsulfonyl: C#CC(N)C(=O)NCS(C)(=O)=O, C#C[CH]N + CS(=O)(=O)CN[C]=O, 71.4
- cyclopropyl: C#CC(N)C(=O)NCC1CC1, C#C[CH]N + O=[C]NCC1CC1, 69.2
- H: C#CC(N)C(=O)NC, C#C[CH]N + CN[C]=O, 69.4
- formyl: C#CC(N)C(=O)NCC=O, C#C[CH]N + O=[C]NCC=O, 69.5
- dimethylamino: C#CC(N)C(=O)NCN(C)C, C#C[CH]N + CN(C)CN[C]=O, 68.9
- isopropyl: C#CC(N)C(=O)NCC(C)C, C#C[CH]N + CC(C)CN[C]=O, 69.7

substituent: molecule, product, bond dissociation enthalpy (kcal/mol)
- hydroxymethyl: Cc1nc2ccc(CO)cc2[nH]1, CC1=Nc2ccc(CO)cc2[N]1 + [H], 98.9
- carbamoyl: Cc1nc2ccc(C(N)=O)cc2[nH]1, CC1=Nc2ccc(C(N)=O)cc2[N]1 + [H], 99.7
- nitro: Cc1nc2ccc([N+](=O)[O-])cc2[nH]1, CC1=Nc2ccc([N+](=O)[O-])cc2[N]1 + [H], 101.6
- isopropyl: Cc1nc2ccc(C(C)C)cc2[nH]1, CC1=Nc2ccc(C(C)C)cc2[N]1 + [H], 97.9
- methoxy: COc1ccc2nc(C)[nH]c2c1, COc1ccc2c(c1)[N]C(C)=N2 + [H], 92.6
- formyl: Cc1nc2ccc(C=O)cc2[nH]1, CC1=Nc2ccc(C=O)cc2[N]1 + [H], 100.1
- cyclopropyl: Cc1nc2ccc(C3CC3)cc2[nH]1, CC1=Nc2ccc(C3CC3)cc2[N]1 + [H], 95.5
- acetyl: CC(=O)c1ccc2nc(C)[nH]c2c1, CC(=O)c1ccc2c(c1)[N]C(C)=N2 + [H], 99.6
- methyl: Cc1ccc2nc(C)[nH]c2c1, CC1=Nc2ccc(C)cc2[N]1 + [H], 97.7
- acetoxy: CC(=O)Oc1ccc2nc(C)[nH]c2c1, CC(=O)Oc1ccc2c(c1)[N]C(C)=N2 + [H], 98.7
- aminomethyl: Cc1nc2ccc(CN)cc2[nH]1, CC1=Nc2ccc(CN)cc2[N]1 + [H], 97.8
- trifluoromethyl: Cc1nc2ccc(C(F)(F)F)cc2[nH]1, CC1=Nc2ccc(C(F)(F)F)cc2[N]1 + [H], 100.3
- methoxycarbonyl: COC(=O)c1ccc2nc(C)[nH]c2c1, COC(=O)c1ccc2c(c1)[N]C(C)=N2 + [H], 99.7
- cyano: Cc1nc2ccc(C#N)cc2[nH]1, CC1=Nc2ccc(C#N)cc2[N]1 + [H], 101.2
- dimethylamino: Cc1nc2ccc(N(C)C)cc2[nH]1, CC1=Nc2ccc(N(C)C)cc2[N]1 + [H], 88.5
- acetamido: CC(=O)Nc1ccc2nc(C)[nH]c2c1, CC(=O)Nc1ccc2c(c1)[N]C(C)=N2 + [H], 95.4
- methylsulfonyl: Cc1nc2ccc(S(C)(=O)=O)cc2[nH]1, CC1=Nc2ccc(S(C)(=O)=O)cc2[N]1 + [H], 101.3
- phenyl: Cc1nc2ccc(-c3ccccc3)cc2[nH]1, CC1=Nc2ccc(-c3ccccc3)cc2[N]1 + [H], 98.6
- methylthio: CSc1ccc2nc(C)[nH]c2c1, CSc1ccc2c(c1)[N]C(C)=N2 + [H], 98.9
- tert-butyl: Cc1nc2ccc(C(C)(C)C)cc2[nH]1, CC1=Nc2ccc(C(C)(C)C)cc2[N]1 + [H], 97.6

### Proton affinity

substituent: molecule, product, proton affinity (kcal/mol)
- H: CCC(C)OC(C)=O, CCC(C)OC(C)=[OH+], 202.0
- vinyl: C=CCC(CC)OC(C)=O, C=CCC(CC)OC(C)=[OH+], 203.5
- 4-(trifluoromethyl)phenyl: CCC(Cc1ccc(C(F)(F)F)cc1)OC(C)=O, CCC(Cc1ccc(C(F)(F)F)cc1)OC(C)=[OH+], 203.2
- methoxy: CCC(COC)OC(C)=O, CCC(COC)OC(C)=[OH+], 214.5
- 4-pyridyl: CCC(Cc1ccncc1)OC(C)=O, CCC(Cc1ccncc1)OC(C)=[OH+], 202.1
- propargyl: C#CCCC(CC)OC(C)=O, C#CCCC(CC)OC(C)=[OH+], 205.0
- aminomethyl: CCC(CCN)OC(C)=O, CCC(CCN)OC(C)=[OH+], 209.5